Computed conformers (isolated molecules, atoms numbered as in the SMILES, hydrogens last, from a machine-learned potential, ±0.4 kJ/mol)

COc1nc(C(C)=O)oc1/N=N/[C@@H]1C[C@@H](F)C[C@](Br)(NC(C)=O)C1

conformer: shape, relative energy (kJ/mol)
1: C1-O2-C3-N4 180°; N4-C5-C6-C7 1°; O9-C10-N11-N12 1°; N11-N12-C13-C14 -112°; C17-C18-N20-C21 -62°; N12 on C13 equatorial; F16 on C15 axial; Br19 on C18 axial; N20 on C18 equatorial, 0.0
2: C1-O2-C3-N4 179°; N4-C5-C6-C7 1°; O9-C10-N11-N12 1°; N11-N12-C13-C14 -105°; C17-C18-N20-C21 54°; N12 on C13 equatorial; F16 on C15 axial; Br19 on C18 axial; N20 on C18 equatorial, 1.0
3: C1-O2-C3-N4 -2°; N4-C5-C6-C7 0°; O9-C10-N11-N12 0°; N11-N12-C13-C14 -117°; C17-C18-N20-C21 53°; N12 on C13 equatorial; F16 on C15 axial; Br19 on C18 axial; N20 on C18 equatorial, 2.2
4: C1-O2-C3-N4 1°; N4-C5-C6-C7 -1°; O9-C10-N11-N12 0°; N11-N12-C13-C14 123°; C17-C18-N20-C21 -63°; N12 on C13 equatorial; F16 on C15 axial; Br19 on C18 axial; N20 on C18 equatorial, 2.8
5: C1-O2-C3-N4 0°; N4-C5-C6-C7 -179°; O9-C10-N11-N12 -179°; N11-N12-C13-C14 -117°; C17-C18-N20-C21 -62°; N12 on C13 equatorial; F16 on C15 axial; Br19 on C18 axial; N20 on C18 equatorial, 7.3

COc1nc(C(C)=O)oc1/N=N/[C@@H]1C[C@H](F)C[C@@](Br)(NC(C)=O)C1

1: C1-O2-C3-N4 0°; N4-C5-C6-C7 0°; O9-C10-N11-N12 -180°; N11-N12-C13-C14 -123°; C17-C18-N20-C21 -52°; N12 on C13 equatorial; F16 on C15 equatorial; Br19 on C18 equatorial; N20 on C18 axial, 0.0
2: C1-O2-C3-N4 -1°; N4-C5-C6-C7 -1°; O9-C10-N11-N12 0°; N11-N12-C13-C14 115°; C17-C18-N20-C21 174°; N12 on C13 equatorial; F16 on C15 equatorial; Br19 on C18 equatorial; N20 on C18 axial, 2.2
3: C1-O2-C3-N4 -1°; N4-C5-C6-C7 178°; O9-C10-N11-N12 -180°; N11-N12-C13-C14 -116°; C17-C18-N20-C21 175°; N12 on C13 equatorial; F16 on C15 equatorial; Br19 on C18 equatorial; N20 on C18 axial, 5.5
4: C1-O2-C3-N4 2°; N4-C5-C6-C7 -3°; O9-C10-N11-N12 177°; N11-N12-C13-C14 113°; C17-C18-N20-C21 173°; N12 on C13 equatorial; F16 on C15 equatorial; Br19 on C18 equatorial; N20 on C18 axial, 6.1
5: C1-O2-C3-N4 0°; N4-C5-C6-C7 0°; O9-C10-N11-N12 0°; N11-N12-C13-C14 -140°; C17-C18-N20-C21 -180°; N12 on C13 equatorial; F16 on C15 equatorial; Br19 on C18 equatorial; N20 on C18 axial, 7.0

COc1nc(C(C)=O)oc1/N=N/[C@@H]1C[C@H](F)C[C@](Br)(NC(C)=O)C1

1: C1-O2-C3-N4 2°; N4-C5-C6-C7 0°; O9-C10-N11-N12 0°; N11-N12-C13-C14 -114°; C17-C18-N20-C21 -178°; N12 on C13 equatorial; F16 on C15 equatorial; Br19 on C18 axial; N20 on C18 equatorial, 0.0
2: C1-O2-C3-N4 1°; N4-C5-C6-C7 178°; O9-C10-N11-N12 0°; N11-N12-C13-C14 125°; C17-C18-N20-C21 53°; N12 on C13 equatorial; F16 on C15 equatorial; Br19 on C18 axial; N20 on C18 equatorial, 5.7
3: C1-O2-C3-N4 -1°; N4-C5-C6-C7 0°; O9-C10-N11-N12 -180°; N11-N12-C13-C14 0°; C17-C18-N20-C21 -64°; N12 on C13 equatorial; F16 on C15 equatorial; Br19 on C18 axial; N20 on C18 equatorial, 8.9
4: C1-O2-C3-N4 -179°; N4-C5-C6-C7 0°; O9-C10-N11-N12 0°; N11-N12-C13-C14 -99°; C17-C18-N20-C21 -176°, 19.1

O=C(N[C@@H]1CN[C@@H]2CC[C@H]2C1)C1CCCCCCC1

1: O1-C2-N3-C4 6°; C2-N3-C4-C5 -162°; O1-C2-C12-C13 53°; N3 on C4 axial; C8 on C7 equatorial; C9 on C10 equatorial, 0.0
2: O1-C2-N3-C4 7°; C2-N3-C4-C5 -164°; O1-C2-C12-C13 49°; N3 on C4 axial; C8 on C7 equatorial; C9 on C10 equatorial, 0.2
3: O1-C2-N3-C4 3°; C2-N3-C4-C5 -155°; O1-C2-C12-C13 -70°; N3 on C4 axial; C8 on C7 equatorial; C9 on C10 equatorial, 3.8
4: O1-C2-N3-C4 4°; C2-N3-C4-C5 -156°; O1-C2-C12-C13 -139°; N3 on C4 axial; C8 on C7 equatorial; C9 on C10 equatorial, 11.2
5: O1-C2-N3-C4 4°; C2-N3-C4-C5 -78°; O1-C2-C12-C13 144°; N3 on C4 axial; C8 on C7 equatorial; C9 on C10 equatorial, 13.9